# Calculated electron affinities of radicals (gas phase, 298.15 K, from a machine-learned potential, ±0.5 kcal/mol)

radical	anion	electron affinity (kcal/mol)
CCC1CCCC[C]1C(N)=O	CCC1CCCC[C-]1C(N)=O	31.1
O=C(O)[C](CO)CB(O)O	O=C(O)[C-](CO)CB(O)O	54.8
O=C1[CH]CCN1[N+](=O)[O-]	O=C1[CH-]CCN1[N+](=O)[O-]	55.7
CCC1CCCCC1C([NH])=O	CCC1CCCCC1C([NH-])=O	68.5
[O]B(O)CC(CO)C(=O)O	O=C(O)C(CO)CB([O-])O	90.3
[O]C(=O)C(CO)CB(O)O	O=C([O-])C(CO)CB(O)O	103.6